Proton affinities (computed, gas phase, 298.15 K, machine-learned potential, ±0.6 kcal/mol)

CC(C)(C)COc1cccc(N)c1

ion formed: atom, proton affinity (kcal/mol)
- CC(C)(C)COc1cccc([NH3+])c1: N, 213.8
- CC(C)(C)C[OH+]c1cccc(N)c1: O, 198.1

CC(C)(C)COc1cccc(O)c1

- CC(C)(C)C[OH+]c1cccc(O)c1: O, 194.8
- CC(C)(C)COc1cccc([OH2+])c1: O, 181.4

CC(C)(C)COc1cccc(S)c1

- CC(C)(C)C[OH+]c1cccc(S)c1: O, 193.5
- CC(C)(C)COc1cccc([SH2+])c1: S, 192.6

CC(C)(C)c1cccc(OCC(N)=O)c1

- CC(C)(C)c1cccc(OCC(N)=[OH+])c1: O, 209.7

CC(C)(C)c1cccc(OCC=O)c1

- CC(C)(C)c1cccc([OH+]CC=O)c1: O, 194.3
- CC(C)(C)c1cccc(OCC=[OH+])c1: O, 192.7

CC(C)(C)c1cccc(OCCO)c1

- CC(C)(C)c1cccc([OH+]CCO)c1: O, 199.6
- CC(C)(C)c1cccc(OCC[OH2+])c1: O, 193.3